# Vibrations (computed, isolated molecules, harmonic)

## CC(C)Oc1ccccn1, C8H11NO

Harmonic vibrations (cm^-1): 64, 78, 161, 210, 215, 256, 307, 382, 418, 440, 482, 537, 625, 646, 749, 794, 821, 879, 886, 937, 957, 980, 988, 1005, 1006, 1062, 1120, 1154, 1159, 1178, 1211, 1288, 1318, 1345, 1368, 1386, 1412, 1422, 1470, 1488, 1494, 1503, 1510, 1520, 1620, 1650, 3042, 3046, 3084, 3117, 3129, 3133, 3143, 3178, 3193, 3217, 3222
Zero-point energy: 466.6 kJ/mol
Entropy at 298.15 K (vibrations below 60 cm^-1 counted as 60): 397.7 J/(mol K)
Rotational constants (GHz): 3.393, 0.807, 0.713

## N#Cc1ccc(C/N=C/[SiH3])cc1, C9H10N2Si

Harmonic vibrations (cm^-1): 18, 39, 67, 98, 123, 147, 194, 222, 269, 330, 407, 410, 446, 497, 549, 559, 618, 631, 655, 707, 743, 805, 831, 857, 862, 929, 938, 959, 966, 973, 995, 1019, 1038, 1045, 1130, 1197, 1218, 1229, 1239, 1310, 1330, 1349, 1387, 1444, 1485, 1547, 1613, 1654, 1661, 2254, 2256, 2281, 2292, 2951, 2990, 3056, 3184, 3201, 3209, 3215
Zero-point energy: 428.4 kJ/mol
Entropy at 298.15 K (vibrations below 60 cm^-1 counted as 60): 463.2 J/(mol K)
Rotational constants (GHz): 2.385, 0.293, 0.277

## N#Cc1ccc(C/N=C\[SiH3])cc1, C9H10N2Si

Harmonic vibrations (cm^-1): 14, 25, 70, 120, 132, 160, 188, 264, 330, 359, 406, 416, 471, 506, 549, 562, 602, 631, 655, 710, 750, 777, 831, 854, 856, 910, 932, 961, 966, 970, 992, 998, 1019, 1042, 1129, 1198, 1218, 1233, 1240, 1314, 1335, 1368, 1378, 1444, 1492, 1547, 1614, 1644, 1660, 2251, 2257, 2273, 2280, 2994, 3063, 3067, 3182, 3198, 3210, 3212
Zero-point energy: 429.7 kJ/mol
Entropy at 298.15 K (vibrations below 60 cm^-1 counted as 60): 455.8 J/(mol K)
Rotational constants (GHz): 2.388, 0.331, 0.309

## C=C[C@@H](C[C@H](C=C)C(F)(F)F)NC(C)=O, C10H14F3NO

Harmonic vibrations (cm^-1): 32, 41, 55, 60, 65, 77, 87, 130, 157, 172, 207, 249, 285, 313, 327, 365, 372, 376, 412, 427, 514, 530, 564, 594, 615, 629, 664, 709, 733, 838, 895, 909, 960, 973, 984, 996, 1014, 1021, 1037, 1042, 1060, 1091, 1119, 1152, 1155, 1180, 1210, 1252, 1273, 1307, 1311, 1324, 1342, 1344, 1376, 1382, 1407, 1414, 1465, 1470, 1480, 1494, 1507, 1542, 1695, 1698, 1736, 3036, 3057, 3060, 3083, 3120, 3130, 3145, 3146, 3148, 3148, 3169, 3239, 3241, 3654
Zero-point energy: 607.7 kJ/mol
Entropy at 298.15 K (vibrations below 60 cm^-1 counted as 60): 549.1 J/(mol K)
Rotational constants (GHz): 0.850, 0.341, 0.312

## C=C[C@H](C[C@H](C=C)C(F)(F)F)NC(C)=O, C10H14F3NO

Harmonic vibrations (cm^-1): 18, 34, 56, 60, 72, 76, 90, 98, 147, 177, 209, 226, 246, 296, 352, 368, 406, 428, 446, 491, 513, 554, 568, 586, 611, 639, 663, 704, 746, 839, 862, 910, 942, 957, 964, 998, 1007, 1019, 1030, 1048, 1055, 1059, 1092, 1136, 1157, 1206, 1222, 1264, 1272, 1289, 1308, 1320, 1326, 1345, 1370, 1387, 1402, 1408, 1448, 1467, 1479, 1491, 1496, 1551, 1692, 1694, 1752, 3054, 3056, 3068, 3070, 3110, 3133, 3143, 3144, 3154, 3155, 3159, 3239, 3244, 3642
Zero-point energy: 607.2 kJ/mol
Entropy at 298.15 K (vibrations below 60 cm^-1 counted as 60): 549.4 J/(mol K)
Rotational constants (GHz): 0.999, 0.314, 0.304

## CN(C)[C@@]1(C[C@H](O)Br)CO[C@](N)(S)S1, C7H15BrN2O2S2

Harmonic vibrations (cm^-1): 33, 44, 72, 94, 126, 135, 178, 204, 213, 240, 248, 253, 274, 306, 320, 334, 364, 377, 382, 400, 410, 421, 459, 462, 523, 539, 567, 586, 631, 710, 762, 793, 797, 875, 887, 985, 1018, 1031, 1051, 1073, 1085, 1108, 1114, 1139, 1158, 1183, 1212, 1228, 1263, 1272, 1286, 1288, 1310, 1328, 1374, 1410, 1442, 1449, 1471, 1481, 1496, 1503, 1515, 1521, 1530, 1636, 2712, 2965, 2976, 3064, 3098, 3099, 3103, 3112, 3141, 3155, 3158, 3160, 3502, 3605, 3821
Zero-point energy: 608.0 kJ/mol
Entropy at 298.15 K (vibrations below 60 cm^-1 counted as 60): 538.2 J/(mol K)
Rotational constants (GHz): 0.583, 0.277, 0.221